Calculated electron affinities of radicals (isolated molecules, 298.15 K, ±0.5 kcal/mol)

radical: anion, electron affinity (kcal/mol)
C=CC[N]C(=O)OCO: C=CC[N-]C(=O)OCO, 72.1
C=CC[N]C(=O)OCOC: C=CC[N-]C(=O)OCOC, 67.8
C=CC[N]C(=O)OCS(C)(=O)=O: C=CC[N-]C(=O)OCS(C)(=O)=O, 80.3
C=CCNC(=O)O[CH]S(C)(=O)=O: C=CCNC(=O)O[CH-]S(C)(=O)=O, 48.0
[CH2]S(=O)(=O)COC(=O)NCC=C: C=CCNC(=O)OCS([CH2-])(=O)=O, 56.1
C=CC[N]C(=O)OCSC: C=CC[N-]C(=O)OCSC, 70.4